Computed acidities (gas phase, 298.15 K, machine-learned potential, ±0.02 eV)

**NCN1CCOC(C2CC2)C1**

| ion formed | atom | deprotonation enthalpy (eV) |
| --- | --- | --- |
| [NH-]CN1CCOC(C2CC2)C1 | N | 16.795 |

**NCN1CCOC(CO)C1**

| ion formed | atom | deprotonation enthalpy (eV) |
| --- | --- | --- |
| NCN1CCOC(C[O-])C1 | O | 16.099 |
| [NH-]CN1CCOC(CO)C1 | N | 16.677 |

**NCN1CCOC(N)C1**

| ion formed | atom | deprotonation enthalpy (eV) |
| --- | --- | --- |
| [NH-]C1CN(CN)CCO1 | N | 16.651 |
| [NH-]CN1CCOC(N)C1 | N | 16.803 |

**NCN1CCOC(O)C1**

| ion formed | atom | deprotonation enthalpy (eV) |
| --- | --- | --- |
| NCN1CCOC([O-])C1 | O | 15.771 |
| [NH-]CN1CCOC(O)C1 | N | 16.547 |

**NCN1CCOC(S)C1**

| ion formed | atom | deprotonation enthalpy (eV) |
| --- | --- | --- |
| NCN1CCOC([S-])C1 | S | 15.098 |
| [NH-]CN1CCOC(S)C1 | N | 16.620 |

**NCN1CCOC([N+](=O)[O-])C1**

| ion formed | atom | deprotonation enthalpy (eV) |
| --- | --- | --- |
| NCN1CCO[C-]([N+](=O)[O-])C1 | C | 15.510 |
| [NH-]CN1CCOC([N+](=O)[O-])C1 | N | 16.454 |